Computed bonds broken and formed (isolated molecules, 298.15 K, bond dissociation enthalpies in kJ/mol, ±2 kJ/mol)

O=C(O)N1CCC(CO)CC1=O + CCl (chloromethane) -> CC1CCN(C(=O)O)C(=O)C1 + OCCl; broken C-C in O=C(O)N1CCC(CO)CC1=O 356, C-Cl in CCl (chloromethane) 350; formed C-C in CC1CCN(C(=O)O)C(=O)C1 370, C-Cl in OCCl 348; ΔH 706 - 718 = -12 kJ/mol